Conformers (calculated, isolated molecules, atoms numbered as in the SMILES, hydrogens last, machine-learned potential, ±0.4 kJ/mol)

**COCC(O)(O)c1ccc(N)cc1**

{"conformer": "1", "shape": "C1-O2-C3-C4 -95°; O2-C3-C4-O5 72°; C3-C4-O5-H19 -176°; C3-C4-O6-H20 40°; C3-C4-C7-C8 -83°; hydrogen bond O6-H···O2 2.14 Å", "delta_e_kj_per_mol": 0.0}
{"conformer": "2", "shape": "C1-O2-C3-C4 94°; O2-C3-C4-O5 -73°; C3-C4-O5-H19 175°; C3-C4-O6-H20 -39°; C3-C4-C7-C8 -94°; hydrogen bond O6-H···O2 2.13 Å", "delta_e_kj_per_mol": 0.1}
{"conformer": "3", "shape": "C1-O2-C3-C4 178°; O2-C3-C4-O5 71°; C3-C4-O5-H19 -175°; C3-C4-O6-H20 44°; C3-C4-C7-C8 -85°; hydrogen bond O6-H···O2 2.12 Å", "delta_e_kj_per_mol": 2.4}
{"conformer": "4", "shape": "C1-O2-C3-C4 179°; O2-C3-C4-O5 61°; C3-C4-O5-H19 -44°; C3-C4-O6-H20 45°; C3-C4-C7-C8 -94°; hydrogen bond O5-H···O2 2.23 Å; hydrogen bond O6-H···O2 2.24 Å", "delta_e_kj_per_mol": 3.1}
{"conformer": "5", "shape": "C1-O2-C3-C4 -178°; O2-C3-C4-O5 167°; C3-C4-O5-H19 171°; C3-C4-O6-H20 -31°; C3-C4-C7-C8 -70°; hydrogen bond O6-H···O2 2.07 Å", "delta_e_kj_per_mol": 12.1}

**COCC(O)(O)c1ccccc1**

{"conformer": "1", "shape": "C1-O2-C3-C4 95°; O2-C3-C4-O5 -72°; C3-C4-O5-H18 173°; C3-C4-O6-H19 -39°; C3-C4-C7-C8 -97°; hydrogen bond O6-H···O2 2.13 Å", "delta_e_kj_per_mol": 0.0}
{"conformer": "2", "shape": "C1-O2-C3-C4 177°; O2-C3-C4-O5 -49°; C3-C4-O5-H18 43°; C3-C4-O6-H19 -173°; C3-C4-C7-C8 -83°; hydrogen bond O5-H···O2 2.12 Å", "delta_e_kj_per_mol": 2.1}
{"conformer": "3", "shape": "C1-O2-C3-C4 178°; O2-C3-C4-O5 -167°; C3-C4-O5-H18 -172°; C3-C4-O6-H19 31°; C3-C4-C7-C8 -107°; hydrogen bond O6-H···O2 2.08 Å", "delta_e_kj_per_mol": 11.7}
{"conformer": "4", "shape": "C1-O2-C3-C4 79°; O2-C3-C4-O5 35°; C3-C4-O5-H18 -6°; C3-C4-O6-H19 169°; C3-C4-C7-C8 119°; hydrogen bond O5-H···O2 2.06 Å", "delta_e_kj_per_mol": 13.6}

**COCCC(C)(O)O**

{"conformer": "1", "shape": "C1-O2-C3-C4 176°; O2-C3-C4-C5 -62°; C3-C4-C5-C6 -175°; C4-C5-O7-H19 -40°; C4-C5-O8-H20 170°; hydrogen bond O7-H···O2 1.90 Å", "delta_e_kj_per_mol": 0.0}
{"conformer": "2", "shape": "C1-O2-C3-C4 76°; O2-C3-C4-C5 60°; C3-C4-C5-C6 179°; C4-C5-O7-H19 -171°; C4-C5-O8-H20 44°; hydrogen bond O8-H···O2 1.92 Å", "delta_e_kj_per_mol": 5.3}
{"conformer": "3", "shape": "C1-O2-C3-C4 -176°; O2-C3-C4-C5 59°; C3-C4-C5-C6 57°; C4-C5-O7-H19 81°; C4-C5-O8-H20 37°; hydrogen bond O8-H···O2 1.91 Å", "delta_e_kj_per_mol": 11.8}
{"conformer": "4", "shape": "C1-O2-C3-C4 -179°; O2-C3-C4-C5 79°; C3-C4-C5-C6 -60°; C4-C5-O7-H19 176°; C4-C5-O8-H20 63°", "delta_e_kj_per_mol": 15.5}
{"conformer": "5", "shape": "C1-O2-C3-C4 -180°; O2-C3-C4-C5 176°; C3-C4-C5-C6 61°; C4-C5-O7-H19 -60°; C4-C5-O8-H20 -178°", "delta_e_kj_per_mol": 17.1}